Calculated geometry (gas phase, Å, at the energy minimum):

NS(=O)(=O)[C@H]1CN[C@H]2COCC[C@@H]2C1, C8H16N2O3S:

Rotational constants (GHz): 1.361, 0.393, 0.360

30
C8H16N2O3S
N 1.8765 -3.3639 0.9887
S 0.9542 -2.4928 -0.0645
O 1.8541 -1.6492 -0.7961
O 0.0795 -3.3962 -0.7441
C -0.0356 -1.4941 1.0330
C 0.8244 -0.4697 1.7933
N 1.2270 0.6921 1.0193
C 0.0779 1.3346 0.3942
C 0.5175 2.5637 -0.3796
O -0.5904 3.2320 -0.9513
C -1.2927 2.4035 -1.8619
C -1.8445 1.1635 -1.1781
C -0.7057 0.3955 -0.5222
C -1.1784 -0.8174 0.2688
H 2.8585 -3.2184 0.8032
H 1.6232 -4.3414 0.9685
H -0.4401 -2.2284 1.7324
H 1.7092 -0.9528 2.2059
H 0.2251 -0.1204 2.6378
H 1.8651 0.3868 0.2921
H -0.5885 1.6679 1.1994
H 1.0123 3.2730 0.2793
H 1.2250 2.2650 -1.1669
H -0.6226 2.1079 -2.6798
H -2.0886 3.0186 -2.2757
H -2.3639 0.5383 -1.9081
H -2.5729 1.4669 -0.4210
H -0.0180 0.0622 -1.3080
H -1.6811 -1.5402 -0.3743
H -1.9064 -0.4864 1.0159

NS(=O)(=O)[C@H]1CNC[C@H]2CCCCCC[C@]21CN[C@H]1CCCCN1, C17H34N4O2S:

Rotational constants (GHz): 0.315, 0.147, 0.130

58
C17H34N4O2S
N -2.5121 0.3969 2.4516
S -2.2339 -1.1810 2.0273
O -1.9569 -1.8686 3.2532
O -3.3180 -1.5982 1.1927
C -0.6623 -1.0816 1.1393
C 0.0662 -2.4183 1.2830
N -0.4078 -3.3539 0.2804
C -0.0078 -2.8877 -1.0365
C -0.8173 -1.6421 -1.4057
C -2.2604 -2.0459 -1.7716
C -2.9576 -1.2860 -2.9179
C -3.7800 -0.0451 -2.5434
C -3.0254 1.2873 -2.5562
C -1.6420 1.2191 -1.9187
C -1.6629 0.5972 -0.5154
C -0.6418 -0.5334 -0.3202
C 0.7765 0.0587 -0.5080
N 1.0557 1.1716 0.3919
C 2.4719 1.4211 0.5715
C 2.6951 2.8226 1.1247
C 4.1756 3.0501 1.4159
C 4.7201 1.9526 2.3243
C 4.4162 0.5779 1.7362
N 3.0000 0.3752 1.4401
H -2.5401 0.4684 3.4594
H -3.3661 0.7303 2.0276
H -0.1393 -0.3390 1.7471
H -0.1062 -2.8219 2.2769
H 1.1422 -2.2105 1.1848
H -0.0323 -4.2734 0.4634
H 1.0700 -2.6664 -1.0747
H -0.2051 -3.6683 -1.7704
H -0.3551 -1.2527 -2.3190
H -2.8971 -2.0464 -0.8904
H -2.2047 -3.0898 -2.0869
H -2.2328 -1.0363 -3.7005
H -3.6491 -1.9961 -3.3751
H -4.2318 -0.2182 -1.5640
H -4.6163 0.0457 -3.2392
H -2.9141 1.6253 -3.5896
H -3.6329 2.0415 -2.0489
H -0.9971 0.6398 -2.5790
H -1.2083 2.2213 -1.8883
H -1.4910 1.3583 0.2459
H -2.6554 0.1956 -0.3213
H 1.5294 -0.6992 -0.3039
H 0.8904 0.3502 -1.5590
H 0.6073 2.0154 0.0610
H 3.0297 1.3341 -0.3766
H 2.1085 2.9232 2.0428
H 2.3269 3.5669 0.4136
H 4.7312 3.0425 0.4734
H 4.3268 4.0325 1.8634
H 5.7957 2.0705 2.4676
H 4.2521 2.0295 3.3103
H 4.9688 0.4528 0.8008
H 4.7422 -0.2150 2.4084
H 2.4625 0.4012 2.3016

NS(=O)(=O)[C@H]1CNC[C@H]2CCCCCC[C@]21CN[C@@H]1CCCCN1, C17H34N4O2S:

Rotational constants (GHz): 0.294, 0.160, 0.131

58
C17H34N4O2S
N -3.0965 -1.3302 2.1088
S -1.7229 -2.2584 2.0695
O -1.3845 -2.5239 3.4363
O -1.9643 -3.3316 1.1574
C -0.4832 -1.0972 1.4594
C 0.8862 -1.5269 1.9908
N 1.4267 -2.5937 1.1683
C 1.7362 -2.0864 -0.1571
C 0.4347 -1.7393 -0.8802
C -0.2663 -3.0188 -1.3623
C -0.1792 -3.1850 -2.8749
C -0.7238 -1.9942 -3.6697
C -2.0541 -1.4118 -3.1740
C -1.9822 -0.2689 -2.1446
C -1.8646 -0.6325 -0.6538
C -0.4478 -0.7592 -0.0605
C 0.2393 0.6285 -0.1494
N -0.5082 1.6824 0.5260
C 0.2777 2.8402 0.9281
C 1.1744 3.4431 -0.1508
C 1.9683 4.6224 0.4019
C 2.7478 4.1963 1.6402
C 1.8056 3.5751 2.6572
N 1.1054 2.4420 2.0580
H -3.8181 -1.7537 1.5429
H -3.3941 -1.2112 3.0672
H -0.7833 -0.1808 1.9736
H 0.7846 -1.8720 3.0161
H 1.5286 -0.6340 1.9980
H 2.2487 -2.9852 1.6052
H 2.3997 -1.2090 -0.1127
H 2.2555 -2.8592 -0.7255
H 0.7270 -1.1726 -1.7691
H -1.3098 -3.0328 -1.0688
H 0.1721 -3.8814 -0.8595
H -0.7379 -4.0812 -3.1562
H 0.8575 -3.3619 -3.1772
H 0.0143 -1.1883 -3.7020
H -0.8471 -2.3146 -4.7060
H -2.5752 -1.0075 -4.0441
H -2.6934 -2.2110 -2.7871
H -1.1891 0.4216 -2.4455
H -2.9117 0.2957 -2.2459
H -2.3848 0.1255 -0.0662
H -2.4207 -1.5549 -0.4913
H 1.2178 0.5843 0.3227
H 0.4104 0.8499 -1.2080
H -1.2832 1.9912 -0.0446
H -0.4529 3.6108 1.2249
H 1.8653 2.6753 -0.5038
H 0.5562 3.7517 -0.9971
H 2.6384 5.0205 -0.3606
H 1.2792 5.4285 0.6722
H 3.2593 5.0499 2.0863
H 3.5055 3.4596 1.3646
H 2.3567 3.2175 3.5263
H 1.1025 4.3489 3.0040
H 0.4977 2.0087 2.7429

NS(=O)(=O)[C@H]1CNC[C@@H]2CCCCCC[C@]21CN[C@H]1CCCCN1, C17H34N4O2S:

Rotational constants (GHz): 0.286, 0.186, 0.157

58
C17H34N4O2S
N 0.3681 3.3216 1.7535
S 0.7788 1.7869 2.1585
O 0.5106 1.6408 3.5539
O 2.1054 1.5741 1.6671
C -0.3564 0.6535 1.3437
C -1.7455 0.8366 1.9557
N -2.3953 2.0058 1.3734
C -2.6274 1.7884 -0.0499
C -1.2907 1.6940 -0.7896
C -1.5541 1.6896 -2.3096
C -0.5875 2.4583 -3.2241
C 0.6885 1.7207 -3.6463
C 1.9140 1.9780 -2.7711
C 1.6622 1.8725 -1.2703
C 1.0131 0.5410 -0.8627
C -0.3955 0.5576 -0.2101
C -1.0229 -0.8325 -0.5346
N -0.1952 -2.0082 -0.2989
C -0.5370 -2.9292 0.7562
C 0.1535 -4.2737 0.5072
C 1.6480 -4.2066 0.8058
C 1.8714 -3.7245 2.2346
C 1.1615 -2.3940 2.4517
N -0.2643 -2.4143 2.1119
H 0.7710 3.5731 0.8617
H -0.6457 3.4210 1.7552
H 0.0138 -0.3010 1.7226
H -2.3172 -0.0830 1.7839
H -1.6499 0.9663 3.0302
H -3.2749 2.1722 1.8440
H -3.2327 0.8888 -0.2389
H -3.1808 2.6414 -0.4433
H -0.7949 2.6395 -0.5628
H -1.6571 0.6753 -2.6965
H -2.5376 2.1471 -2.4461
H -1.1486 2.6957 -4.1297
H -0.3344 3.4220 -2.7707
H 0.4729 0.6502 -3.6909
H 0.9436 2.0101 -4.6671
H 2.2989 2.9780 -2.9865
H 2.7025 1.2769 -3.0565
H 2.5998 1.9994 -0.7343
H 1.0398 2.7174 -0.9773
H 0.9320 -0.0784 -1.7601
H 1.6924 0.0207 -0.1878
H -1.2869 -0.8170 -1.5926
H -1.9529 -0.9760 0.0130
H 0.7927 -1.8342 -0.3766
H -1.6178 -3.0769 0.7051
H -0.0318 -4.5851 -0.5202
H -0.3004 -5.0161 1.1700
H 2.1057 -5.1839 0.6498
H 2.1407 -3.5217 0.1087
H 1.4731 -4.4658 2.9341
H 2.9359 -3.6158 2.4486
H 1.6471 -1.6290 1.8366
H 1.2542 -2.0561 3.4834
H -0.7556 -2.9916 2.7847